Isomers, calculated (isolated molecules, 298.15 K, from a machine-learned potential, ±0.4 kcal/mol):

**C6H7N3O**

isomer: relative enthalpy (kcal/mol)
NC(=O)c1ccncc1N: 0.0
C#CCNC(=O)[C@H](N)C#N: 60.3
C#CC[C@H](C)C(=O)N=[N+]=[N-]: 86.2
C=CN(O)c1cccnn1: 91.3

**C14H15NO2**

COC(=O)[C@H]1CC[C@@H](c2ccc(C#N)cc2)C1: 0.0
COC(=O)[C@H]1CC[C@H](c2ccc(C#N)cc2)C1: 1.1